Computed bond strengths of C=CC1=NNCC1 (gas phase, 298.15 K, ±0.019 eV)

| bond | radicals formed | bond dissociation enthalpy (eV) |
| --- | --- | --- |
| C-C | vinyl radical ([CH]=C) + [C]1=NNCC1 | 5.180 |
| C-H | [CH]=CC1=NNCC1 + hydrogen atom ([H]) | 4.839 |
| C-H | C=[C]C1=NNCC1 + hydrogen atom ([H]) | 4.417 |
| N-H | C=CC1=N[N]CC1 + hydrogen atom ([H]) | 3.577 |
| C-H | C=CC1=NN[CH]C1 + hydrogen atom ([H]) | 3.836 |
| C-H | C=CC1=NNC[CH]1 + hydrogen atom ([H]) | 3.643 |